## Computed tautomers (gas phase, 298.15 K, from a machine-learned potential, ±0.02 eV)

tautomer A: tautomer B | ΔH (A to B) (eV) | ΔG (A to B) (eV)
- NCCC=Cc1cccc(O)c1: NCCC=CC1=CC=CC(=O)C1 | 0.636 | 0.615
- NCc1cccc(C=CCC=O)c1: NCc1cccc(C=CC=CO)c1 | 0.124 | 0.138
- O=C(O)CC=Cc1cccc(C(F)(F)F)c1: OC(O)=CC=Cc1cccc(C(F)(F)F)c1 | 0.823 | 0.818